**Reaction enthalpies from bond strengths, computed (gas phase, 298.15 K, bond dissociation enthalpies in kcal/mol, ±0.5 kcal/mol)**

COCC(=O)NCC(=O)O + water (O) → COCC(=O)NCO + formic acid (O=CO): ΔH 13.0 kcal/mol
  broken: C-C in COCC(=O)NCC(=O)O 85.2, O-H in water (O) 118.6
  formed: C-O in COCC(=O)NCO 92.4, C-H in formic acid (O=CO) 98.4

OCCCCS + hydrogen bromide (Br) → OCCCCBr + hydrogen sulfide (S): ΔH -0.8 kcal/mol
  broken: C-S in OCCCCS 74.9, Br-H in hydrogen bromide (Br) 87.2
  formed: C-Br in OCCCCBr 72.0, S-H in hydrogen sulfide (S) 90.9